## Bond dissociation enthalpy by substituent, computed (isolated molecules, 298.15 K, from a machine-learned potential, ±2 kJ/mol)

substituent	molecule	product	bond dissociation enthalpy (kJ/mol)
methoxy	COc1ccc(P(=O)(O)O)cc1	COc1[c]cc(P(=O)(O)O)cc1 + [H]	472.3
H	O=P(O)(O)c1ccccc1	O=P(O)(O)c1c[c]ccc1 + [H]	472.5
formyl	O=Cc1ccc(P(=O)(O)O)cc1	O=Cc1[c]cc(P(=O)(O)O)cc1 + [H]	475.2
trifluoromethyl	O=P(O)(O)c1ccc(C(F)(F)F)cc1	O=P(O)(O)c1c[c]c(C(F)(F)F)cc1 + [H]	478.8
nitro	O=[N+]([O-])c1ccc(P(=O)(O)O)cc1	O=[N+]([O-])c1[c]cc(P(=O)(O)O)cc1 + [H]	484.6

substituent	molecule	product	bond dissociation enthalpy (kJ/mol)
methoxy	CCCCCCOC	CC[CH]CCCOC + [H]	413.4
chloro	CCCCCCCl	CC[CH]CCCCl + [H]	414.1
acetoxy	CCCCCCOC(C)=O	CC[CH]CCCOC(C)=O + [H]	414.2
acetamido	CCCCCCNC(C)=O	CC[CH]CCCNC(C)=O + [H]	414.4
acetyl	CCCCCCC(C)=O	CC[CH]CCCC(C)=O + [H]	415.1